Calculated reaction enthalpies from bond strengths (gas phase, 298.15 K, bond dissociation enthalpies in kcal/mol, ±0.5 kcal/mol):

CC(=O)NCS(=O)(=O)NCC(=O)O + O → OO + CC(=O)NCS(=O)(=O)NCC=O: ΔH 87.6 kcal/mol
  broken: O-C in CC(=O)NCS(=O)(=O)NCC(=O)O 111.9, O-H in O 118.6
  formed: O-O in OO 50.1, C-H in CC(=O)NCS(=O)(=O)NCC=O 92.8

O=CC(Br)CCC(=O)O + O → O=C(O)CO + CC(Br)C=O: ΔH 13.3 kcal/mol
  broken: C-C in O=CC(Br)CCC(=O)O 85.3, O-H in O 118.6
  formed: C-O in O=C(O)CO 90.6, C-H in CC(Br)C=O 100.0

FC(F)C1CCSC(C(F)(F)F)C1 + ClCl → Cl + FC(F)C1CCSC(C(F)(F)F)C1Cl: ΔH -25.6 kcal/mol
  broken: H-C in FC(F)C1CCSC(C(F)(F)F)C1 99.8, Cl-Cl in ClCl 57.8
  formed: H-Cl in Cl 103.0, C-Cl in FC(F)C1CCSC(C(F)(F)F)C1Cl 80.2

CC#CCC(=O)Cl + O → O=C(Cl)CO + C#CC: ΔH 13.7 kcal/mol
  broken: C-C in CC#CCC(=O)Cl 117.8, O-H in O 118.6
  formed: C-O in O=C(Cl)CO 89.3, C-H in C#CC 133.4